Distorted molecules, computed positions (bohr) and forces (hartree/bohr, ±0.00018). Atoms in the order of the SMILES, hydrogens last

O=C(O)CCN[N+](=O)[O-]

Energy above the relaxed shape: 0.0947 hartree

15
positions, forces
O -2.526 2.153 1.697 -0.0359 -0.1145 -0.0086
C -2.975 -0.313 1.703 0.0644 0.1162 0.0043
O -4.517 -1.323 3.357 -0.0161 -0.0191 -0.0080
C -1.082 -2.137 0.296 -0.0879 -0.0249 0.0938
C 0.285 -0.878 -1.521 0.1196 0.0307 -0.0877
N 2.096 0.851 -0.253 0.0150 0.0628 0.0189
N 4.068 2.084 -1.829 -0.0893 -0.0700 0.0756
O 4.642 0.793 -3.396 0.0554 -0.1203 -0.1716
O 5.080 3.888 -1.275 0.0369 0.1346 0.0653
H -5.775 -0.121 3.915 0.0088 0.0053 0.0012
H -2.198 -3.631 -0.509 -0.0045 -0.0100 -0.0024
H -0.001 -2.944 1.925 -0.0015 0.0054 -0.0184
H 1.649 -2.291 -2.567 -0.0262 0.0237 0.0213
H -0.635 0.055 -3.105 -0.0142 0.0006 0.0067
H 1.476 2.538 0.471 -0.0245 -0.0205 0.0096

Bond to hydrogen, length, relaxed length, force on H away from its neighbour:
O3–H10 1.827 1.825 -0.0022
C4–H11 2.031 2.059 0.0108
C4–H12 2.115 2.061 -0.0170
C5–H13 2.225 2.050 -0.0411
C5–H14 2.056 2.065 0.0015
N6–H15 1.938 1.914 -0.0064

C=CC(C=O)C=O

Energy above the relaxed shape: 0.0849 hartree

13
positions, forces
C -0.111 -0.982 3.393 0.0903 0.1127 -0.2044
C -1.657 -0.328 1.309 0.0373 -0.0258 0.0323
C -0.697 0.676 -1.291 0.0193 -0.0123 0.0796
C 0.077 -1.450 -2.881 0.1320 0.0370 0.1783
O -0.791 -1.799 -4.722 -0.1221 -0.0564 -0.2365
C 1.395 2.438 -0.747 0.0422 0.0014 0.0184
O 3.616 2.270 -1.284 -0.0016 -0.0144 -0.0182
H -0.838 -1.875 4.695 -0.0684 -0.0879 0.1377
H 2.150 -0.667 3.237 -0.0613 -0.0052 0.0093
H -3.596 -1.065 1.329 0.0060 0.0105 0.0012
H -2.037 1.824 -2.076 -0.0449 0.0201 -0.0278
H 1.894 -2.425 -2.430 -0.0054 -0.0006 0.0187
H 1.057 3.923 0.568 -0.0236 0.0207 0.0115

Bond to hydrogen, length, relaxed length, force on H away from its neighbour:
C1–H8 1.738 2.039 0.1769
C1–H9 2.288 2.047 -0.0619
C2–H10 2.074 2.045 -0.0093
C3–H11 1.931 2.063 0.0544
C4–H12 2.111 2.082 -0.0004
C6–H13 2.012 2.084 0.0268

O=[N+]([O-])c1ccc(/C=C(\O)CCCO)cc1

Energy above the relaxed shape: 0.0717 hartree

29
positions, forces
O -10.155 1.094 -5.541 0.0052 0.0073 -0.0038
N -7.987 1.654 -6.057 0.0447 -0.0062 -0.0125
O -7.142 2.291 -8.149 -0.0227 -0.0006 0.0111
C -5.880 1.339 -4.065 -0.1255 -0.0018 -0.0486
C -6.775 0.567 -1.862 -0.0452 -0.0391 0.0876
C -5.102 0.206 0.076 0.0682 0.0229 -0.0235
C -2.418 0.731 -0.280 -0.0546 -0.0077 0.0296
C -0.717 0.480 1.975 -0.0061 0.0091 -0.0852
C 1.778 0.628 1.894 0.0225 0.0110 0.0306
O 3.057 1.449 -0.141 0.0236 -0.0027 -0.0038
C 3.407 0.153 4.222 -0.0479 -0.0235 0.0160
C 4.805 -2.393 4.038 0.0038 0.0062 0.0490
C 6.310 -2.813 1.709 0.0013 0.0490 -0.0090
O 7.949 -0.517 1.397 -0.0275 -0.0194 0.0045
C -1.916 1.513 -2.694 0.1455 0.0054 0.0037
C -3.540 1.746 -4.628 0.0502 0.0348 -0.0593
H -8.761 0.018 -1.305 0.0221 0.0154 -0.0240
H -5.568 -0.233 1.898 -0.0237 -0.0168 0.0418
H -1.554 -0.111 3.585 -0.0250 -0.0166 0.0497
H 4.870 1.345 0.285 -0.0132 0.0016 -0.0068
H 2.097 0.186 5.997 0.0241 -0.0040 -0.0321
H 4.682 1.665 4.464 0.0180 0.0178 0.0009
H 6.021 -2.598 5.792 -0.0036 0.0091 -0.0225
H 3.528 -3.948 4.408 -0.0100 -0.0036 -0.0118
H 7.448 -4.352 2.019 0.0311 -0.0377 0.0027
H 5.155 -3.159 0.042 -0.0006 0.0065 -0.0014
H 8.979 -0.731 -0.065 0.0037 -0.0040 -0.0057
H 0.319 1.815 -3.079 -0.0604 -0.0023 0.0043
H -3.074 2.481 -6.534 0.0020 -0.0102 0.0185

Bond to hydrogen, length, relaxed length, force on H away from its neighbour:
C5–H17 2.134 2.039 -0.0308
C6–H18 1.931 2.044 0.0490
C8–H19 1.908 2.044 0.0580
O10–H20 1.865 1.833 -0.0145
C11–H21 2.206 2.057 -0.0402
C11–H22 1.993 2.062 0.0251
C12–H23 2.144 2.061 -0.0213
C12–H24 2.046 2.062 0.0068
C13–H25 1.939 2.060 0.0486
C13–H26 2.057 2.064 0.0004
O14–H27 1.801 1.811 0.0072
C15–H28 2.288 2.034 -0.0600
C16–H29 2.095 2.038 -0.0200